Conformers of O=C[C@H]1CCC[C@@H]1/C=C\c1cccnn1 (calculated, gas phase, atoms numbered as in the SMILES, hydrogens last, ±0.4 kJ/mol)

conformer: shape, relative energy (kJ/mol)
1: O1-C2-C3-C4 -5°; C6-C7-C8-C9 163°; C8-C9-C10-C11 -167°, 0.0
2: O1-C2-C3-C4 130°; C6-C7-C8-C9 149°; C8-C9-C10-C11 -175°, 0.3
3: O1-C2-C3-C4 -124°; C6-C7-C8-C9 123°; C8-C9-C10-C11 33°, 7.2
4: O1-C2-C3-C4 -120°; C6-C7-C8-C9 -70°; C8-C9-C10-C11 -173°, 7.9